Isomers of C10H8ClF3O, computed (gas phase, 298.15 K, ±0.2 kcal/mol)

| isomer | relative enthalpy (kcal/mol) |
| --- | --- |
| FC(F)(F)c1ccc([C@H]2O[C@@H]2CCl)cc1 | 0.0 |
| FC(F)(F)c1ccc([C@H]2O[C@H]2CCl)cc1 | 0.4 |